Calculated reaction enthalpies from bond strengths (gas phase, 298.15 K, bond dissociation enthalpies in kJ/mol, ±2 kJ/mol)

COOC=CCC(C)C + hydrogen fluoride (F) → CC(C)F + CC=COOC; broken C-C in COOC=CCC(C)C 303.4, F-H in hydrogen fluoride (F) 570.3; formed C-F in CC(C)F 482.4, C-H in CC=COOC 360.2; ΔH 873.7 - 842.6 = 31.1 kJ/mol